Computed positions (Å) and forces (eV/Å, ±0.009), one bond to hydrogen stretched or pressed. Atoms in the order of the SMILES, hydrogens last

molecule,bond,relaxed length (Å),length (Å),"force on H, away from its neighbour (eV/Å)",energy above the relaxed shape (eV)
C=C(C)C[C@H](C#N)C(F)(F)F,C5–H19,1.091,0.961,6.358,0.365
NC(=O)[C@H]1CCC=C1C(F)F,C6–H17,1.090,1.417,-4.392,0.980

C=C(C)C[C@H](C#N)C(F)(F)F

atom x y z Fx Fy Fz
C1 0.109 -1.618 1.781 0.008 0.014 0.012
C2 -0.253 -1.221 0.560 0.001 0.001 0.005
C3 -0.243 -2.142 -0.624 0.021 -0.008 -0.001
C4 -0.694 0.194 0.310 -0.033 0.053 0.111
C5 0.346 0.993 -0.497 -1.289 2.893 5.134
C6 1.589 1.152 0.260 0.049 0.049 0.120
N7 2.559 1.257 0.879 -0.021 -0.004 -0.018
C8 -0.193 2.357 -0.900 -0.040 0.088 0.149
F9 -0.561 3.078 0.158 -0.001 0.016 -0.014
F10 -1.263 2.211 -1.686 0.007 -0.023 -0.011
F11 0.713 3.058 -1.579 0.007 -0.014 -0.016
H12 0.098 -0.935 2.620 -0.003 -0.012 -0.015
H13 0.432 -2.632 1.967 -0.002 0.002 -0.003
H14 0.077 -3.141 -0.339 -0.002 0.002 0.002
H15 0.433 -1.787 -1.405 -0.005 0.007 -0.002
H16 -1.238 -2.211 -1.067 -0.005 0.005 -0.009
H17 -0.870 0.710 1.253 -0.013 -0.022 -0.011
H18 -1.625 0.201 -0.259 -0.003 -0.001 -0.014
H19 0.552 0.540 -1.319 1.327 -3.045 -5.422

NC(=O)[C@H]1CCC=C1C(F)F

atom x y z Fx Fy Fz
N1 -1.144 -1.438 1.948 0.012 0.028 0.016
C2 -0.703 -1.348 0.664 -0.027 -0.039 -0.004
O3 -1.179 -2.007 -0.240 0.014 0.023 -0.008
C4 0.466 -0.395 0.434 0.010 0.033 -0.025
C5 1.368 -0.897 -0.711 0.189 0.018 -0.117
C6 0.862 -0.190 -1.981 2.630 0.906 -2.084
C7 0.177 1.027 -1.430 0.211 0.075 -0.252
C8 -0.031 0.926 -0.117 0.031 -0.036 0.026
C9 -0.683 1.965 0.713 -0.033 0.017 0.000
F10 0.123 2.307 1.761 0.005 -0.014 -0.010
F11 -1.836 1.495 1.273 0.000 -0.002 -0.003
H12 -0.911 -0.710 2.599 -0.006 -0.015 -0.015
H13 -2.021 -1.910 2.085 0.007 0.000 -0.002
H14 1.016 -0.260 1.366 0.006 -0.002 -0.007
H15 2.391 -0.585 -0.506 -0.017 -0.013 0.015
H16 1.342 -1.980 -0.797 -0.001 0.012 -0.030
H17 1.911 0.140 -2.875 -3.286 -1.020 2.731
H18 0.145 -0.809 -2.521 0.251 0.069 -0.240
H19 -0.132 1.871 -2.033 -0.001 -0.037 0.009
H20 -0.922 2.871 0.159 0.006 -0.006 -0.003